# Bond dissociation enthalpies of OC(S)CF (computed, isolated molecules, 298.15 K, ±0.4 kcal/mol)

bond: radicals formed; bond dissociation enthalpy (kcal/mol)
- C-F: [CH2]C(O)S + [F]; 110.9
- O-H: [O]C(S)CF + [H]; 104.9
- C-H: OC(S)[CH]F + [H]; 100.4
- C-H: O[C](S)CF + [H]; 92.9
- C-O: [OH] + FC[CH]S; 89.7
- S-H: OC([S])CF + [H]; 88.4
- C-C: O[CH]S + [CH2]F; 85.1
- C-S: O[CH]CF + [SH]; 70.8